Conformers (computed, isolated molecules, atoms numbered as in the SMILES, hydrogens last, ±0.4 kJ/mol)

C1CCC[C@@H]2S[C@H]3OCO[C@@H]3[C@@H]2CC1

| conformer | shape | ΔE (kJ/mol) |
| --- | --- | --- |
| 1 | differs in other angles | 0.00 |
| 2 | differs in other angles | 6.94 |
| 3 | differs in other angles | 10.66 |

O=C(N[C@@H](O)c1ccccc1CO)[C@@H]1CCCCS1

| conformer | shape | ΔE (kJ/mol) |
| --- | --- | --- |
| 1 | O1-C2-N3-C4 -2°; C2-N3-C4-O5 58°; N3-C4-O5-H22 -59°; N3-C4-C6-C7 108°; C10-C11-C12-O13 95°; C2 on C14 equatorial; hydrogen bond O5-H···O1 2.04 Å; hydrogen bond O13-H···O5 1.98 Å | 0.00 |
| 2 | O1-C2-N3-C4 2°; C2-N3-C4-O5 -48°; N3-C4-O5-H22 51°; N3-C4-C6-C7 -127°; C10-C11-C12-O13 -138°; C2 on C14 axial; hydrogen bond O5-H···O1 1.92 Å | 9.94 |
| 3 | O1-C2-N3-C4 0°; C2-N3-C4-O5 159°; N3-C4-O5-H22 146°; N3-C4-C6-C7 -57°; C10-C11-C12-O13 93°; C2 on C14 equatorial; hydrogen bond O13-H···O1 1.87 Å | 11.84 |
| 4 | O1-C2-N3-C4 14°; C2-N3-C4-O5 157°; N3-C4-O5-H22 82°; N3-C4-C6-C7 119°; C10-C11-C12-O13 109°; C2 on C14 axial; hydrogen bond O5-H···O13 1.82 Å | 15.36 |
| 5 | O1-C2-N3-C4 5°; C2-N3-C4-O5 57°; N3-C4-O5-H22 -65°; N3-C4-C6-C7 94°; C10-C11-C12-O13 -133°; hydrogen bond O5-H···O1 2.12 Å; hydrogen bond O13-H···O5 1.98 Å | 16.52 |

O=C(N[C@@H](O)c1ccccc1CO)[C@H]1CCCCS1

| conformer | shape | ΔE (kJ/mol) |
| --- | --- | --- |
| 1 | O1-C2-N3-C4 -8°; C2-N3-C4-O5 144°; N3-C4-O5-H22 48°; N3-C4-C6-C7 90°; C10-C11-C12-O13 -129°; C2 on C14 equatorial; hydrogen bond O5-H···O13 2.02 Å | 0.00 |
| 2 | O1-C2-N3-C4 -7°; C2-N3-C4-O5 61°; N3-C4-O5-H22 -60°; N3-C4-C6-C7 107°; C10-C11-C12-O13 95°; hydrogen bond O5-H···O1 2.07 Å; hydrogen bond O13-H···O5 1.99 Å | 6.13 |
| 3 | O1-C2-N3-C4 2°; C2-N3-C4-O5 60°; N3-C4-O5-H22 -63°; N3-C4-C6-C7 -102°; C10-C11-C12-O13 -109°; hydrogen bond O5-H···O1 2.15 Å | 7.31 |
| 4 | O1-C2-N3-C4 9°; C2-N3-C4-O5 137°; N3-C4-O5-H22 -146°; N3-C4-C6-C7 20°; C10-C11-C12-O13 134°; C2 on C14 equatorial; hydrogen bond O5-H···O13 1.99 Å | 8.46 |
| 5 | O1-C2-N3-C4 1°; C2-N3-C4-O5 57°; N3-C4-O5-H22 -60°; N3-C4-C6-C7 105°; C10-C11-C12-O13 -20°; hydrogen bond O5-H···O1 2.09 Å | 9.13 |

C=C[C@@H](OC(=O)CO)C(=O)OC

| conformer | shape | ΔE (kJ/mol) |
| --- | --- | --- |
| 1 | C1-C2-C3-O4 129°; C2-C3-O4-C5 -175°; C3-O4-C5-O6 5°; O4-C5-C7-O8 -174°; C5-C7-O8-H19 -10°; hydrogen bond O8-H···O6 2.11 Å | 0.00 |
| 2 | C1-C2-C3-O4 2°; C2-C3-O4-C5 -168°; C3-O4-C5-O6 3°; O4-C5-C7-O8 -177°; C5-C7-O8-H19 -4°; hydrogen bond O8-H···O6 2.10 Å | 1.84 |
| 3 | C1-C2-C3-O4 131°; C2-C3-O4-C5 -177°; C3-O4-C5-O6 2°; O4-C5-C7-O8 -179°; C5-C7-O8-H19 -2°; hydrogen bond O8-H···O6 2.09 Å | 3.56 |
| 4 | C1-C2-C3-O4 127°; C2-C3-O4-C5 -175°; C3-O4-C5-O6 4°; O4-C5-C7-O8 -21°; C5-C7-O8-H19 44° | 9.29 |

C=C[C@@H](CCO)S/C=C/CO

| conformer | shape | ΔE (kJ/mol) |
| --- | --- | --- |
| 1 | C1-C2-C3-C4 -9°; C2-C3-C4-C5 -173°; C3-C4-C5-O6 -82°; C4-C5-O6-H20 59°; C2-C3-S7-C8 -64° | 0.00 |
| 2 | C1-C2-C3-C4 125°; C2-C3-C4-C5 -171°; C3-C4-C5-O6 62°; C4-C5-O6-H20 -172°; C2-C3-S7-C8 66° | 5.13 |
| 3 | C1-C2-C3-C4 125°; C2-C3-C4-C5 -172°; C3-C4-C5-O6 62°; C4-C5-O6-H20 -171°; C2-C3-S7-C8 67° | 6.10 |
| 4 | C1-C2-C3-C4 -18°; C2-C3-C4-C5 -68°; C3-C4-C5-O6 -60°; C4-C5-O6-H20 176°; C2-C3-S7-C8 -64° | 6.50 |
| 5 | C1-C2-C3-C4 -7°; C2-C3-C4-C5 -174°; C3-C4-C5-O6 173°; C4-C5-O6-H20 173°; C2-C3-S7-C8 -58° | 6.69 |

C=C[C@@H]1CC[C@@H](C(N)=O)[C@@H](c2ccccc2)C1

| conformer | shape | ΔE (kJ/mol) |
| --- | --- | --- |
| 1 | C1-C2-C3-C4 138°; C5-C6-C7-N8 -135°; C6-C7-N8-H27 -21°; C6-C10-C11-C12 100°; C2 on C3 axial; C7 on C6 axial; C11 on C10 equatorial | 0.00 |
| 2 | C1-C2-C3-C4 -120°; C5-C6-C7-N8 -126°; C6-C7-N8-H27 -169°; C6-C10-C11-C12 -91°; C2 on C3 axial; C7 on C6 axial; C11 on C10 equatorial | 1.47 |
| 3 | C1-C2-C3-C4 -121°; C5-C6-C7-N8 174°; C6-C7-N8-H27 -22°; C6-C10-C11-C12 8°; C2 on C3 equatorial; C7 on C6 equatorial; C11 on C10 axial | 6.05 |
| 4 | C1-C2-C3-C4 3°; C5-C6-C7-N8 175°; C6-C7-N8-H27 -172°; C6-C10-C11-C12 -170°; C2 on C3 equatorial; C7 on C6 equatorial; C11 on C10 axial | 7.13 |
| 5 | C1-C2-C3-C4 2°; C5-C6-C7-N8 17°; C6-C7-N8-H27 169°; C6-C10-C11-C12 82°; C2 on C3 equatorial; C7 on C6 equatorial; C11 on C10 axial | 8.34 |